# Bond strengths, computed (isolated molecules, 298.15 K, ±2 kJ/mol)

## CC(C)(C)c1cc2ccc(Cl)cc2o1

bond	radicals formed	bond dissociation enthalpy (kJ/mol)
C-C	methyl radical, [CH3] + C[C](C)c1cc2ccc(Cl)cc2o1	304.1
C-Cl	CC(C)(C)c1cc2cc[c]cc2o1 + chlorine atom, [Cl]	405.5
C-H	[CH2]C(C)(C)c1cc2ccc(Cl)cc2o1 + hydrogen atom, [H]	430.5
C-C	tert-butyl radical, C[C](C)C + Clc1ccc2c[c]oc2c1	463.0
C-H	CC(C)(C)c1cc2[c]cc(Cl)cc2o1 + hydrogen atom, [H]	475.0
C-H	CC(C)(C)c1cc2c[c]c(Cl)cc2o1 + hydrogen atom, [H]	480.3
C-H	CC(C)(C)c1cc2ccc(Cl)[c]c2o1 + hydrogen atom, [H]	487.9
C-H	CC(C)(C)c1[c]c2ccc(Cl)cc2o1 + hydrogen atom, [H]	502.0

## CC(C)(C)c1cc2ccc(F)cc2o1

bond	radicals formed	bond dissociation enthalpy (kJ/mol)
C-C	methyl radical, [CH3] + C[C](C)c1cc2ccc(F)cc2o1	304.3
C-H	[CH2]C(C)(C)c1cc2ccc(F)cc2o1 + hydrogen atom, [H]	431.2
C-C	tert-butyl radical, C[C](C)C + Fc1ccc2c[c]oc2c1	462.8
C-H	CC(C)(C)c1cc2[c]cc(F)cc2o1 + hydrogen atom, [H]	475.4
C-H	CC(C)(C)c1cc2c[c]c(F)cc2o1 + hydrogen atom, [H]	483.4
C-H	CC(C)(C)c1cc2ccc(F)[c]c2o1 + hydrogen atom, [H]	491.7
C-H	CC(C)(C)c1[c]c2ccc(F)cc2o1 + hydrogen atom, [H]	501.7
C-F	CC(C)(C)c1cc2cc[c]cc2o1 + fluorine atom, [F]	527.8

## CC(C)(C)c1cc2ccc(N)cc2o1

bond	radicals formed	bond dissociation enthalpy (kJ/mol)
C-C	methyl radical, [CH3] + C[C](C)c1cc2ccc(N)cc2o1	301.6
N-H	CC(C)(C)c1cc2ccc([NH])cc2o1 + hydrogen atom, [H]	368.2
C-H	[CH2]C(C)(C)c1cc2ccc(N)cc2o1 + hydrogen atom, [H]	431.2
C-N	CC(C)(C)c1cc2cc[c]cc2o1 + amino radical, [NH2]	432.7
C-C	tert-butyl radical, C[C](C)C + Nc1ccc2c[c]oc2c1	460.6
C-H	CC(C)(C)c1cc2[c]cc(N)cc2o1 + hydrogen atom, [H]	473.4
C-H	CC(C)(C)c1cc2c[c]c(N)cc2o1 + hydrogen atom, [H]	475.5
C-H	CC(C)(C)c1cc2ccc(N)[c]c2o1 + hydrogen atom, [H]	483.6
C-H	CC(C)(C)c1[c]c2ccc(N)cc2o1 + hydrogen atom, [H]	500.4

## CC(C)(C)c1cc2ccc(O)cc2o1

bond	radicals formed	bond dissociation enthalpy (kJ/mol)
C-C	methyl radical, [CH3] + C[C](C)c1cc2ccc(O)cc2o1	303.1
O-H	CC(C)(C)c1cc2ccc([O])cc2o1 + hydrogen atom, [H]	346.7
C-H	[CH2]C(C)(C)c1cc2ccc(O)cc2o1 + hydrogen atom, [H]	430.4
C-C	tert-butyl radical, C[C](C)C + Oc1ccc2c[c]oc2c1	461.7
C-O	CC(C)(C)c1cc2cc[c]cc2o1 + hydroxyl radical, [OH]	463.7
C-H	CC(C)(C)c1cc2[c]cc(O)cc2o1 + hydrogen atom, [H]	474.3
C-H	CC(C)(C)c1cc2c[c]c(O)cc2o1 + hydrogen atom, [H]	475.6
C-H	CC(C)(C)c1cc2ccc(O)[c]c2o1 + hydrogen atom, [H]	484.3
C-H	CC(C)(C)c1[c]c2ccc(O)cc2o1 + hydrogen atom, [H]	501.0

## CC(C)(C)c1cc2ccc(S)cc2o1

bond	radicals formed	bond dissociation enthalpy (kJ/mol)
C-C	methyl radical, [CH3] + C[C](C)c1cc2ccc(S)cc2o1	302.7
S-H	CC(C)(C)c1cc2ccc([S])cc2o1 + hydrogen atom, [H]	326.3
C-S	CC(C)(C)c1cc2cc[c]cc2o1 + sulfanyl radical, [SH]	366.4
C-H	[CH2]C(C)(C)c1cc2ccc(S)cc2o1 + hydrogen atom, [H]	430.3
C-C	tert-butyl radical, C[C](C)C + Sc1ccc2c[c]oc2c1	462.2
C-H	CC(C)(C)c1cc2c[c]c(S)cc2o1 + hydrogen atom, [H]	473.7
C-H	CC(C)(C)c1cc2[c]cc(S)cc2o1 + hydrogen atom, [H]	473.8
C-H	CC(C)(C)c1cc2ccc(S)[c]c2o1 + hydrogen atom, [H]	481.0
C-H	CC(C)(C)c1[c]c2ccc(S)cc2o1 + hydrogen atom, [H]	501.5

## CC(C)(C)c1cc2ccc([N+](=O)[O-])cc2o1

bond	radicals formed	bond dissociation enthalpy (kJ/mol)
C-C	methyl radical, [CH3] + C[C](C)c1cc2ccc([N+](=O)[O-])cc2o1	303.5
C-N	CC(C)(C)c1cc2cc[c]cc2o1 + O=[N+][O-]	312.5
C-H	[CH2]C(C)(C)c1cc2ccc([N+](=O)[O-])cc2o1 + hydrogen atom, [H]	430.7
C-C	tert-butyl radical, C[C](C)C + O=[N+]([O-])c1ccc2c[c]oc2c1	465.6
C-H	CC(C)(C)c1cc2[c]cc([N+](=O)[O-])cc2o1 + hydrogen atom, [H]	477.3
C-H	CC(C)(C)c1cc2c[c]c([N+](=O)[O-])cc2o1 + hydrogen atom, [H]	484.3
C-H	CC(C)(C)c1cc2ccc([N+](=O)[O-])[c]c2o1 + hydrogen atom, [H]	492.6
C-H	CC(C)(C)c1[c]c2ccc([N+](=O)[O-])cc2o1 + hydrogen atom, [H]	503.3

## CC(C)(C)c1ccc2cc(Br)oc2c1

bond	radicals formed	bond dissociation enthalpy (kJ/mol)
C-C	methyl radical, [CH3] + C[C](C)c1ccc2cc(Br)oc2c1	315.1
C-Br	CC(C)(C)c1ccc2c[c]oc2c1 + bromine atom, [Br]	360.1
C-C	tert-butyl radical, C[C](C)C + Brc1cc2cc[c]cc2o1	413.9
C-H	[CH2]C(C)(C)c1ccc2cc(Br)oc2c1 + hydrogen atom, [H]	427.8
C-H	CC(C)(C)c1[c]cc2cc(Br)oc2c1 + hydrogen atom, [H]	468.2
C-H	CC(C)(C)c1c[c]c2cc(Br)oc2c1 + hydrogen atom, [H]	474.4
C-H	CC(C)(C)c1[c]c2oc(Br)cc2cc1 + hydrogen atom, [H]	477.1
C-H	CC(C)(C)c1ccc2[c]c(Br)oc2c1 + hydrogen atom, [H]	506.8

## CC(C)(C)c1ccc2cc(C(=O)O)oc2c1

bond	radicals formed	bond dissociation enthalpy (kJ/mol)
C-C	methyl radical, [CH3] + C[C](C)c1ccc2cc(C(=O)O)oc2c1	313.9
C-C	tert-butyl radical, C[C](C)C + O=C(O)c1cc2cc[c]cc2o1	414.4
C-H	[CH2]C(C)(C)c1ccc2cc(C(=O)O)oc2c1 + hydrogen atom, [H]	427.8
C-O	CC(C)(C)c1ccc2cc([C]=O)oc2c1 + hydroxyl radical, [OH]	454.1
O-H	CC(C)(C)c1ccc2cc(C([O])=O)oc2c1 + hydrogen atom, [H]	461.5
C-H	CC(C)(C)c1[c]cc2cc(C(=O)O)oc2c1 + hydrogen atom, [H]	468.6
C-C	CC(C)(C)c1ccc2c[c]oc2c1 + O=[C]O	468.6
C-H	CC(C)(C)c1c[c]c2cc(C(=O)O)oc2c1 + hydrogen atom, [H]	474.6
C-H	CC(C)(C)c1[c]c2oc(C(=O)O)cc2cc1 + hydrogen atom, [H]	477.4
C-H	CC(C)(C)c1ccc2[c]c(C(=O)O)oc2c1 + hydrogen atom, [H]	505.6